# Bonds broken and formed, calculated (isolated molecules, 298.15 K, bond dissociation enthalpies in kcal/mol, ±0.5 kcal/mol)

CCOS(=O)(=O)OC + OO -> O + COS(=O)(=O)OCCO: ΔH -61.5 kcal/mol
  broken: H-C in CCOS(=O)(=O)OC 103.2, O-O in OO 50.1
  formed: H-O in O 118.6, C-O in COS(=O)(=O)OCCO 96.2

COCC1C=CC(C(C)C)C=C1 + Br -> CC(C)C1C=CC(Br)C=C1 + COC: ΔH 5.0 kcal/mol
  broken: C-C in COCC1C=CC(C(C)C)C=C1 62.2, Br-H in Br 87.2
  formed: C-Br in CC(C)C1C=CC(Br)C=C1 48.3, C-H in COC 96.1